# Computed isomers of C4H6BrF3O2 (gas phase, 298.15 K, ±0.2 kcal/mol)

isomer	relative enthalpy (kcal/mol)
O[C@H](Br)[C@@H](O)CC(F)(F)F	0.0
O[C@@H](Br)[C@@H](O)CC(F)(F)F	0.2